Heats of reaction (calculated, gas phase, 298.15 K, ±0.6 kcal/mol)

reaction: type; reaction enthalpy (kcal/mol)
CC(=O)CC=NCCN + [H][H] (hydrogen) = CC(=O)CCNCCN: hydrogenation of the C=N bond; -21.7
CC(=O)CC=NCCN + NO (hydroxylamine) = CC(CC=NCCN)=NO + O (water): oxime formation; -11.8